# Enthalpies of homolysis (computed, isolated molecules, 298.15 K, ±0.5 kcal/mol)

## C#CC=C=CCF

| bond | radicals formed | enthalpy of homolysis (kcal/mol) |
| --- | --- | --- |
| C-C | [C]#C + [CH]=C=CCF | 115.1 |
| C-C | [CH]=C=CC#C + [CH2]F | 75.4 |
| C-F | C#CC=C=C[CH2] + [F] | 99.1 |
| C-H | [C]#CC=C=CCF + [H] | 131.1 |
| C-H | C#C[C]=C=CCF + [H] | 83.2 |
| C-H | C#CC=C=[C]CF + [H] | 85.5 |
| C-H | C#CC=C=C[CH]F + [H] | 88.0 |

## C=CC1CCN(C(N)=O)CC1

| bond | radicals formed | enthalpy of homolysis (kcal/mol) |
| --- | --- | --- |
| C-C | [CH]=C + NC(=O)N1CC[CH]CC1 | 99.3 |
| C-N | C=CC1CC[N]CC1 + N[C]=O | 89.1 |
| C-N | C=CC1CCN([C]=O)CC1 + [NH2] | 93.9 |
| C-H | [CH]=CC1CCN(C(N)=O)CC1 + [H] | 110.7 |
| C-H | C=[C]C1CCN(C(N)=O)CC1 + [H] | 107.6 |
| C-H | C=C[C]1CCN(C(N)=O)CC1 + [H] | 83.2 |
| C-H | C=CC1[CH]CN(C(N)=O)CC1 + [H] | 100.7 |
| C-H | C=CC1C[CH]N(C(N)=O)CC1 + [H] | 93.5 |
| N-H | C=CC1CCN(C([NH])=O)CC1 + [H] | 105.9 |

## C#CCCC(C)C(F)(F)F

| bond | radicals formed | enthalpy of homolysis (kcal/mol) |
| --- | --- | --- |
| C-C | [C]#C + [CH2]CC(C)C(F)(F)F | 125.1 |
| C-C | C#C[CH2] + [CH2]C(C)C(F)(F)F | 79.4 |
| C-C | C#CC[CH2] + C[CH]C(F)(F)F | 91.1 |
| C-C | C#CCC[CH]C(F)(F)F + [CH3] | 91.4 |
| C-C | C#CCC[CH]C + F[C](F)F | 100.1 |
| C-F | C#CCCC(C)[C](F)F + [F] | 127.6 |
| C-H | [C]#CCCC(C)C(F)(F)F + [H] | 133.3 |
| C-H | C#C[CH]CC(C)C(F)(F)F + [H] | 88.9 |
| C-H | C#CC[CH]C(C)C(F)(F)F + [H] | 100.5 |
| C-H | C#CCC[C](C)C(F)(F)F + [H] | 99.3 |
| C-H | C#CCCC([CH2])C(F)(F)F + [H] | 102.6 |